Relaxed molecules, calculated positions (Å). Atoms in the order of the SMILES, hydrogens last

Nc1nc(=O)[nH]cc1CO

17
Nc1nc(=O)[nH]cc1CO
N -0.976 1.739 -0.733
C -0.557 0.837 0.186
N -0.775 1.106 1.450
C -0.397 0.207 2.416
O -0.573 0.354 3.606
N 0.258 -0.958 1.968
C 0.470 -1.238 0.663
C 0.069 -0.374 -0.297
C 0.204 -0.667 -1.754
O 0.929 0.340 -2.460
H -0.529 1.734 -1.634
H -1.301 2.615 -0.364
H 0.539 -1.596 2.694
H 0.952 -2.179 0.437
H -0.773 -0.688 -2.235
H 0.667 -1.648 -1.891
H 1.795 0.420 -2.054

Double bond: C4=O5
Aromatic bonds: C2:N3, C2:C8, N3:C4, C4:N6, N6:C7, C7:C8

Angles: N1–C2–N3 118°, N1–C2–C8 118°, N3–C2–C8 124°, C2–N3–C4 120°, N3–C4–O5 125°, N3–C4–N6 116°, O5–C4–N6 119°, C4–N6–C7 123°, N6–C7–C8 120°, C2–C8–C7 115°, C2–C8–C9 122°, C7–C8–C9 123°, C8–C9–O10 113°

CCOCc1ccc(C(F)(F)F)cc1

25
CCOCc1ccc(C(F)(F)F)cc1
C 3.589 1.320 -1.016
C 2.595 0.872 0.024
O 1.642 1.907 0.202
C 0.662 1.577 1.157
C -0.320 0.537 0.673
C -0.745 0.539 -0.653
C -1.677 -0.390 -1.097
C -2.190 -1.328 -0.209
C -3.219 -2.325 -0.646
F -2.870 -3.575 -0.312
F -4.407 -2.095 -0.066
F -3.418 -2.308 -1.967
C -1.770 -1.344 1.117
C -0.835 -0.415 1.552
H 4.359 0.563 -1.154
H 4.063 2.250 -0.710
H 3.092 1.485 -1.971
H 3.093 0.673 0.981
H 2.094 -0.051 -0.287
H 1.132 1.232 2.086
H 0.134 2.505 1.374
H -0.334 1.269 -1.335
H -2.006 -0.386 -2.125
H -2.166 -2.081 1.800
H -0.499 -0.432 2.579

Aromatic bonds: C5:C6, C5:C14, C6:C7, C7:C8, C8:C13, C13:C14

Angles: C1–C2–O3 108°, C2–O3–C4 112°, O3–C4–C5 113°, C4–C5–C6 120°, C4–C5–C14 121°, C6–C5–C14 119°, C5–C6–C7 121°, C6–C7–C8 120°, C7–C8–C9 121°, C7–C8–C13 120°, C9–C8–C13 119°, C8–C9–F10 112°, C8–C9–F11 112°, C8–C9–F12 112°, F10–C9–F11 106°, F10–C9–F12 107°, F11–C9–F12 107°, C8–C13–C14 120°, C5–C14–C13 121°